Reaction enthalpies from bond strengths (computed, gas phase, 298.15 K, bond dissociation enthalpies in kJ/mol, from a machine-learned potential, ±2 kJ/mol)

OCN1CCCCC1 + chlorine, ClCl -> hydrogen chloride, Cl + OCN1CCC(Cl)CC1: ΔH -134 kJ/mol
  broken: H-C in OCN1CCCCC1 415, Cl-Cl in chlorine, ClCl 242
  formed: H-Cl in hydrogen chloride, Cl 431, C-Cl in OCN1CCC(Cl)CC1 360

ON1CCC(Br)CC1 + water, O -> hydrogen peroxide, OO + BrC1CCNCC1: ΔH 152 kJ/mol
  broken: O-N in ON1CCC(Br)CC1 265, O-H in water, O 496
  formed: O-O in hydrogen peroxide, OO 210, N-H in BrC1CCNCC1 399

ON1CCC(F)CC1 + hydrogen, [H][H] -> hydrogen fluoride, F + ON1CCCCC1: ΔH -71 kJ/mol
  broken: F-C in ON1CCC(F)CC1 480, H-H in hydrogen, [H][H] 435
  formed: F-H in hydrogen fluoride, F 570, C-H in ON1CCCCC1 416

SC1CCNCC1 + chloromethane, CCl -> methanethiol, CS + ClC1CCNCC1: ΔH -7 kJ/mol
  broken: S-C in SC1CCNCC1 314, C-Cl in chloromethane, CCl 350
  formed: S-C in methanethiol, CS 311, C-Cl in ClC1CCNCC1 360

BrN1CCNCC1 + hydrogen, [H][H] -> hydrogen bromide, Br + C1CNCCN1: ΔH -130 kJ/mol
  broken: Br-N in BrN1CCNCC1 195, H-H in hydrogen, [H][H] 435
  formed: Br-H in hydrogen bromide, Br 365, N-H in C1CNCCN1 395

C#CN1CCN(F)CC1 + hydrogen fluoride, F -> fluorine, FF + C#CN1CCNCC1: ΔH 311 kJ/mol
  broken: F-N in C#CN1CCN(F)CC1 297, F-H in hydrogen fluoride, F 570
  formed: F-F in fluorine, FF 160, N-H in C#CN1CCNCC1 396